Bond dissociation enthalpies, computed (isolated molecules, 298.15 K, from a machine-learned potential, ±2 kJ/mol)

O=Cc1ccc2cccc(O)c2c1

bond: radicals formed; bond dissociation enthalpy (kJ/mol)
- O-H: [O]c1cccc2ccc(C=O)cc12 + [H]; 345
- C-H: O=[C]c1ccc2cccc(O)c2c1 + [H]; 382
- C-C: [CH]=O + Oc1cccc2cc[c]cc12; 419
- C-O: O=Cc1ccc2ccc[c]c2c1 + [OH]; 470
- C-H: O=Cc1ccc2c[c]cc(O)c2c1 + [H]; 472
- C-H: O=Cc1c[c]c2cccc(O)c2c1 + [H]; 474
- C-H: O=Cc1[c]c2c(O)cccc2cc1 + [H]; 474
- C-H: O=Cc1ccc2cc[c]c(O)c2c1 + [H]; 476
- C-H: O=Cc1ccc2[c]ccc(O)c2c1 + [H]; 478
- C-H: O=Cc1[c]cc2cccc(O)c2c1 + [H]; 480

COCNC(=O)NCCN

- C-C: [CH2]NC(=O)NCOC + [CH2]N; 326
- C-O: C[O] + [CH2]NC(=O)NCCN; 350
- C-O: [CH3] + NCCNC(=O)NC[O]; 352
- C-N: [CH2]CNC(=O)NCOC + [NH2]; 367
- C-N: [CH2]OC + [NH]C(=O)NCCN; 383
- C-H: COCNC(=O)N[CH]CN + [H]; 388
- C-H: COCNC(=O)NC[CH]N + [H]; 393
- C-N: COCNC([NH])=O + [CH2]CN; 393
- C-N: COC[NH] + NCCN[C]=O; 398
- C-N: COCN[C]=O + [NH]CCN; 399
- C-H: CO[CH]NC(=O)NCCN + [H]; 401
- C-H: [CH2]OCNC(=O)NCCN + [H]; 404
- N-H: COCNC(=O)NCC[NH] + [H]; 420
- N-H: COC[N]C(=O)NCCN + [H]; 436
- N-H: COCNC(=O)[N]CCN + [H]; 441